Conformers (computed, isolated molecules, atoms numbered as in the SMILES, hydrogens last, ±0.1 kcal/mol)

CN(CCCO)C(=O)CC1CC1

{"conformer": "1", "shape": "C1-N2-C3-C4 -78°; N2-C3-C4-C5 -62°; C3-C4-C5-O6 -59°; C4-C5-O6-H22 77°; C1-N2-C7-O8 172°; hydrogen bond O6-H···O8 1.90 Å", "relative_energy_kcal_per_mol": 0.00}
{"conformer": "2", "shape": "C1-N2-C3-C4 83°; N2-C3-C4-C5 61°; C3-C4-C5-O6 59°; C4-C5-O6-H22 -78°; C1-N2-C7-O8 -176°; hydrogen bond O6-H···O8 1.90 Å", "relative_energy_kcal_per_mol": 0.27}
{"conformer": "3", "shape": "C1-N2-C3-C4 -83°; N2-C3-C4-C5 -84°; C3-C4-C5-O6 65°; C4-C5-O6-H22 -74°; C1-N2-C7-O8 176°; hydrogen bond O6-H···O8 1.87 Å", "relative_energy_kcal_per_mol": 1.89}
{"conformer": "4", "shape": "C1-N2-C3-C4 62°; N2-C3-C4-C5 62°; C3-C4-C5-O6 64°; C4-C5-O6-H22 179°; C1-N2-C7-O8 -1°", "relative_energy_kcal_per_mol": 3.86}
{"conformer": "5", "shape": "C1-N2-C3-C4 105°; N2-C3-C4-C5 -56°; C3-C4-C5-O6 -57°; C4-C5-O6-H22 -66°; C1-N2-C7-O8 179°", "relative_energy_kcal_per_mol": 4.01}

NC[C@@]12C[C@@H](C(=O)N[C@@H]3C[C@@H]4CCS[C@H]4C3)C[C@@H]1CO2

{"conformer": "1", "shape": "H21-N1-C2-C3 177°; N1-C2-C3-C4 179°; C4-C5-C6-O7 68°; C5-C6-N8-C9 178°; C6-N8-C9-C10 -160°", "relative_energy_kcal_per_mol": 0.00}
{"conformer": "2", "shape": "H21-N1-C2-C3 62°; N1-C2-C3-C4 62°; C4-C5-C6-O7 72°; C5-C6-N8-C9 175°; C6-N8-C9-C10 66°", "relative_energy_kcal_per_mol": 1.03}
{"conformer": "3", "shape": "H21-N1-C2-C3 65°; N1-C2-C3-C4 177°; C4-C5-C6-O7 66°; C5-C6-N8-C9 175°; C6-N8-C9-C10 -68°", "relative_energy_kcal_per_mol": 1.05}
{"conformer": "4", "shape": "H21-N1-C2-C3 65°; N1-C2-C3-C4 177°; C4-C5-C6-O7 70°; C5-C6-N8-C9 177°; C6-N8-C9-C10 -132°", "relative_energy_kcal_per_mol": 1.13}
{"conformer": "5", "shape": "H21-N1-C2-C3 178°; N1-C2-C3-C4 63°; C4-C5-C6-O7 68°; C5-C6-N8-C9 -180°; C6-N8-C9-C10 -163°", "relative_energy_kcal_per_mol": 1.22}

NC[C@@]12C[C@@H](C(=O)N[C@@H]3C[C@H]4CCS[C@@H]4C3)C[C@H]1CO2

{"conformer": "1", "shape": "H21-N1-C2-C3 57°; N1-C2-C3-C4 50°; C4-C5-C6-O7 -164°; C5-C6-N8-C9 172°; C6-N8-C9-C10 -69°; hydrogen bond N8-H···N1 2.08 Å", "relative_energy_kcal_per_mol": 0.00}
{"conformer": "2", "shape": "H21-N1-C2-C3 54°; N1-C2-C3-C4 53°; C4-C5-C6-O7 -167°; C5-C6-N8-C9 175°; C6-N8-C9-C10 -72°; hydrogen bond N8-H···N1 2.14 Å", "relative_energy_kcal_per_mol": 0.21}
{"conformer": "3", "shape": "H21-N1-C2-C3 65°; N1-C2-C3-C4 77°; C4-C5-C6-O7 98°; C5-C6-N8-C9 169°; C6-N8-C9-C10 59°", "relative_energy_kcal_per_mol": 0.90}
{"conformer": "4", "shape": "H21-N1-C2-C3 48°; N1-C2-C3-C4 83°; C4-C5-C6-O7 93°; C5-C6-N8-C9 173°; C6-N8-C9-C10 -72°", "relative_energy_kcal_per_mol": 1.03}
{"conformer": "5", "shape": "H21-N1-C2-C3 46°; N1-C2-C3-C4 82°; C4-C5-C6-O7 12°; C5-C6-N8-C9 -171°; C6-N8-C9-C10 -169°", "relative_energy_kcal_per_mol": 1.83}

CC(=O)NCC(C)(C)C

{"conformer": "1", "shape": "C1-C2-N4-C5 177°; C2-N4-C5-C6 104°; N4-C5-C6-C7 -61°", "relative_energy_kcal_per_mol": 0.00}
{"conformer": "2", "shape": "C1-C2-N4-C5 -179°; C2-N4-C5-C6 101°; N4-C5-C6-C7 -61°", "relative_energy_kcal_per_mol": 0.00}
{"conformer": "3", "shape": "C1-C2-N4-C5 4°; C2-N4-C5-C6 106°; N4-C5-C6-C7 177°", "relative_energy_kcal_per_mol": 2.48}

Cc1ccc(/C=N/OC(=O)CC(=O)O)cc1

{"conformer": "1", "shape": "C4-C5-C6-N7 -3°; C6-N7-O8-C9 -179°; N7-O8-C9-O10 179°; O8-C9-C11-C12 58°; C9-C11-C12-O13 -147°", "relative_energy_kcal_per_mol": 0.00}
{"conformer": "2", "shape": "C4-C5-C6-N7 0°; C6-N7-O8-C9 -178°; N7-O8-C9-O10 0°; O8-C9-C11-C12 174°; C9-C11-C12-O13 -174°; hydrogen bond O14-H···O10 1.75 Å", "relative_energy_kcal_per_mol": 0.51}
{"conformer": "3", "shape": "C4-C5-C6-N7 1°; C6-N7-O8-C9 -177°; N7-O8-C9-O10 -179°; O8-C9-C11-C12 62°; C9-C11-C12-O13 32°", "relative_energy_kcal_per_mol": 0.52}
{"conformer": "4", "shape": "C4-C5-C6-N7 0°; C6-N7-O8-C9 180°; N7-O8-C9-O10 -180°; O8-C9-C11-C12 -180°; C9-C11-C12-O13 -180°; hydrogen bond O14-H···O10 1.73 Å", "relative_energy_kcal_per_mol": 0.55}
{"conformer": "5", "shape": "C4-C5-C6-N7 -1°; C6-N7-O8-C9 180°; N7-O8-C9-O10 180°; O8-C9-C11-C12 -180°; C9-C11-C12-O13 179°; hydrogen bond O14-H···O10 1.73 Å", "relative_energy_kcal_per_mol": 0.59}

CCCC(=O)C(C)=O

{"conformer": "1", "shape": "C1-C2-C3-C4 180°; C2-C3-C4-O5 0°; C3-C4-C6-C7 -180°", "relative_energy_kcal_per_mol": 0.00}
{"conformer": "2", "shape": "C1-C2-C3-C4 72°; C2-C3-C4-O5 7°; C3-C4-C6-C7 -179°", "relative_energy_kcal_per_mol": 0.11}
{"conformer": "3", "shape": "C1-C2-C3-C4 -179°; C2-C3-C4-O5 100°; C3-C4-C6-C7 174°", "relative_energy_kcal_per_mol": 0.50}
{"conformer": "4", "shape": "C1-C2-C3-C4 -64°; C2-C3-C4-O5 104°; C3-C4-C6-C7 174°", "relative_energy_kcal_per_mol": 0.73}